## Isomers, calculated (gas phase, 298.15 K)

### C9H13NO2Si (±0.6 kcal/mol)

isomer	ΔH relative to the lowest isomer listed (kcal/mol)
C[Si](C)(C)c1ccnc(C(=O)O)c1	0.0
NC(=O)CO[SiH2]Cc1ccccc1	1.3
O=C(O)[C@H]([SiH3])NCc1ccccc1	38.3
C#C[C@H]1C(=O)NC(=O)[C@@H]1[Si](C)(C)C	30.5

### C14H17N3O (±0.8 kcal/mol)

isomer	ΔH relative to the lowest isomer listed (kcal/mol)
C[C@H]1CC[C@@H](C#N)C[C@@H]1C(=O)Nc1ccccn1	0.0
O[C@H](c1cccc2nccnc12)C1CCNCC1	21.7
O=C(N[C@H]1CCCNC1)c1ccc2[nH]ccc2c1	5.3

### C6H11ClO (±0.18 kcal/mol)

isomer	ΔH relative to the lowest isomer listed (kcal/mol)
OC[C@H]1CC[C@H](Cl)C1	0.0
OC[C@H]1CC[C@@H](Cl)C1	0.3